Computed deprotonation enthalpies (gas phase, 298.15 K, ±1.8 kJ/mol):

Oc1cc(Cl)n[nH]1:

ion formed: atom, deprotonation enthalpy (kJ/mol)
[O-]c1cc(Cl)n[nH]1: O, 1386.3
Oc1cc(Cl)n[n-]1: N, 1418.9

CCNC(=O)CF:

CC[N-]C(=O)CF: N, 1497.0
CCNC(=O)[CH-]F: C, 1578.0

Oc1cscn1:

[O-]c1cscn1: O, 1454.1